**Bond lengths and angles, computed (isolated molecules, atoms numbered as in the SMILES, hydrogens last)**

O=C(Nc1ccc[nH]1)c1ccnnn1:

| bond | length (Å) |
| --- | --- |
| O1=C2 | 1.226 |
| C2-N3 | 1.343 |
| N3-C4 | 1.393 |
| C4:C5 | 1.374 |
| C5:C6 | 1.421 |
| C6:C7 | 1.373 |
| C7:N8 | 1.371 |
| C2-C9 | 1.501 |
| C9:C10 | 1.381 |
| C10:C11 | 1.380 |
| C11:N12 | 1.338 |
| N12:N13 | 1.320 |
| N13:N14 | 1.321 |
| N8:C4 | 1.361 |
| N14:C9 | 1.335 |

| angle | value (degrees) |
| --- | --- |
| O1-C2-N3 | 125.7 |
| O1-C2-C9 | 120.5 |
| N3-C2-C9 | 113.8 |
| C2-N3-C4 | 125.4 |
| N3-C4-C5 | 129.1 |
| N3-C4-N8 | 121.7 |
| C5-C4-N8 | 109.2 |
| C4-C5-C6 | 106.2 |
| C5-C6-C7 | 107.7 |
| C6-C7-N8 | 108.1 |
| C7-N8-C4 | 108.8 |
| C2-C9-C10 | 120.5 |
| C2-C9-N14 | 117.5 |
| C10-C9-N14 | 122.0 |

O=C(Nc1cccc(Br)c1)N[C@@H]1C[C@@H]2CSC[C@H]2CCN1:

| bond | length (Å) |
| --- | --- |
| O1=C2 | 1.216 |
| C2-N3 | 1.369 |
| N3-C4 | 1.398 |
| C4:C5 | 1.399 |
| C5:C6 | 1.386 |
| C6:C7 | 1.391 |
| C7:C8 | 1.386 |
| C8-Br9 | 1.891 |
| C8:C10 | 1.388 |
| C2-N11 | 1.392 |
| N11-C12 | 1.454 |
| C12-C13 | 1.531 |
| C13-C14 | 1.525 |
| C14-C15 | 1.526 |
| C15-S16 | 1.818 |
| S16-C17 | 1.821 |
| C17-C18 | 1.526 |
| C18-C19 | 1.525 |
| C19-C20 | 1.525 |
| C20-N21 | 1.464 |
| C10:C4 | 1.397 |
| N21-C12 | 1.459 |
| C18-C14 | 1.533 |

| angle | value (degrees) |
| --- | --- |
| O1-C2-N3 | 125.8 |
| O1-C2-N11 | 121.2 |
| N3-C2-N11 | 113.0 |
| C2-N3-C4 | 127.2 |
| N3-C4-C5 | 117.0 |
| N3-C4-C10 | 123.3 |
| C5-C4-C10 | 119.7 |
| C4-C5-C6 | 120.4 |
| C5-C6-C7 | 120.7 |
| C6-C7-C8 | 117.9 |
| C7-C8-Br9 | 118.9 |
| C7-C8-C10 | 122.9 |
| Br9-C8-C10 | 118.3 |
| C8-C10-C4 | 118.3 |

O=C(Nc1cccc(Br)n1)C1CCCCC1:

| bond | length (Å) |
| --- | --- |
| O1=C2 | 1.216 |
| C2-N3 | 1.373 |
| N3-C4 | 1.394 |
| C4:C5 | 1.394 |
| C5:C6 | 1.388 |
| C6:C7 | 1.389 |
| C7:C8 | 1.388 |
| C8-Br9 | 1.893 |
| C8:N10 | 1.316 |
| C2-C11 | 1.514 |
| C11-C12 | 1.530 |
| C12-C13 | 1.524 |
| C13-C14 | 1.525 |
| C14-C15 | 1.525 |
| C15-C16 | 1.524 |
| N10:C4 | 1.338 |
| C16-C11 | 1.532 |

| angle | value (degrees) |
| --- | --- |
| O1-C2-N3 | 123.4 |
| O1-C2-C11 | 122.1 |
| N3-C2-C11 | 114.5 |
| C2-N3-C4 | 128.6 |
| N3-C4-C5 | 124.3 |
| N3-C4-N10 | 112.4 |
| C5-C4-N10 | 123.3 |
| C4-C5-C6 | 117.2 |
| C5-C6-C7 | 120.5 |
| C6-C7-C8 | 116.5 |
| C7-C8-Br9 | 118.9 |
| C7-C8-N10 | 125.0 |
| Br9-C8-N10 | 116.2 |
| C8-N10-C4 | 117.5 |

O=C(Nc1cccc(C(F)(F)F)c1)[C@@H]1CS[C@@H]2[C@@H]3CSC[C@@H]3[C@@H]21:

| bond | length (Å) |
| --- | --- |
| O1=C2 | 1.217 |
| C2-N3 | 1.368 |
| N3-C4 | 1.405 |
| C4:C5 | 1.396 |
| C5:C6 | 1.390 |
| C6:C7 | 1.389 |
| C7:C8 | 1.390 |
| C8-C9 | 1.500 |
| C9-F10 | 1.336 |
| C9-F11 | 1.341 |
| C9-F12 | 1.338 |
| C8:C13 | 1.387 |
| C2-C14 | 1.521 |
| C14-C15 | 1.530 |
| C15-S16 | 1.814 |
| S16-C17 | 1.799 |
| C17-C18 | 1.560 |
| C18-C19 | 1.528 |
| C19-S20 | 1.826 |
| S20-C21 | 1.814 |
| C21-C22 | 1.519 |
| C22-C23 | 1.563 |
| C13:C4 | 1.395 |
| C23-C14 | 1.542 |
| C23-C17 | 1.553 |
| C22-C18 | 1.554 |

| angle | value (degrees) |
| --- | --- |
| O1-C2-N3 | 123.9 |
| O1-C2-C14 | 120.0 |
| N3-C2-C14 | 116.1 |
| C2-N3-C4 | 126.6 |
| N3-C4-C5 | 123.3 |
| N3-C4-C13 | 116.9 |
| C5-C4-C13 | 119.8 |
| C4-C5-C6 | 119.3 |
| C5-C6-C7 | 121.4 |
| C6-C7-C8 | 118.8 |
| C7-C8-C9 | 120.1 |
| C7-C8-C13 | 120.8 |
| C9-C8-C13 | 119.0 |
| C8-C9-F10 | 112.0 |

O=C(Nc1cccc(C(F)(F)F)c1)[C@@H]1CS[C@@H]2[C@H]3CSC[C@@H]3[C@@H]21:

| bond | length (Å) |
| --- | --- |
| O1=C2 | 1.215 |
| C2-N3 | 1.370 |
| N3-C4 | 1.404 |
| C4:C5 | 1.396 |
| C5:C6 | 1.391 |
| C6:C7 | 1.388 |
| C7:C8 | 1.390 |
| C8-C9 | 1.500 |
| C9-F10 | 1.335 |
| C9-F11 | 1.339 |
| C9-F12 | 1.341 |
| C8:C13 | 1.386 |
| C2-C14 | 1.523 |
| C14-C15 | 1.533 |
| C15-S16 | 1.811 |
| S16-C17 | 1.793 |
| C17-C18 | 1.554 |
| C18-C19 | 1.506 |
| C19-S20 | 1.860 |
| S20-C21 | 1.861 |
| C21-C22 | 1.511 |
| C22-C23 | 1.561 |
| C13:C4 | 1.395 |
| C23-C14 | 1.547 |
| C23-C17 | 1.569 |
| C22-C18 | 1.514 |

| angle | value (degrees) |
| --- | --- |
| O1-C2-N3 | 123.8 |
| O1-C2-C14 | 123.3 |
| N3-C2-C14 | 112.9 |
| C2-N3-C4 | 128.4 |
| N3-C4-C5 | 123.5 |
| N3-C4-C13 | 116.8 |
| C5-C4-C13 | 119.7 |
| C4-C5-C6 | 119.3 |
| C5-C6-C7 | 121.5 |
| C6-C7-C8 | 118.7 |
| C7-C8-C9 | 120.0 |
| C7-C8-C13 | 120.8 |
| C9-C8-C13 | 119.2 |
| C8-C9-F10 | 112.0 |